Enthalpies of isomers (calculated, gas phase, 298.15 K)

C4H8F2O2S (±0.4 kcal/mol):

{"isomer": "C[S@@](=O)COCC(F)F", "relative_enthalpy_kcal_per_mol": 35.7}
{"isomer": "CS(=O)(=O)[C@@H](F)CCF", "relative_enthalpy_kcal_per_mol": 18.2}
{"isomer": "CO[C@@](O)(S)CC(F)F", "relative_enthalpy_kcal_per_mol": 9.5}
{"isomer": "CS(=O)(=O)CCC(F)F", "relative_enthalpy_kcal_per_mol": 6.5}
{"isomer": "CSC(O)(O)CC(F)F", "relative_enthalpy_kcal_per_mol": 0.0}

C14H14O3 (±0.7 kcal/mol):

{"isomer": "C=C[C@@H](OC/C=C/c1ccco1)c1ccco1", "relative_enthalpy_kcal_per_mol": 63.5}
{"isomer": "CC#C[C@@H](O)/C=C\\C(=O)c1ccc(OC)cc1", "relative_enthalpy_kcal_per_mol": 60.0}
{"isomer": "C#CC[C@@H](O)/C=C\\C(=O)c1ccc(OC)cc1", "relative_enthalpy_kcal_per_mol": 59.0}
{"isomer": "C=C[C@@H](C#CC)OC(=O)COc1ccccc1", "relative_enthalpy_kcal_per_mol": 56.1}
{"isomer": "C#CC[C@@H]1C(=O)OC[C@H]1c1ccc(OC)cc1", "relative_enthalpy_kcal_per_mol": 37.6}
{"isomer": "CC#C[C@@H]1C(=O)OC[C@H]1c1ccc(OC)cc1", "relative_enthalpy_kcal_per_mol": 37.0}
{"isomer": "CC#C[C@@H]1COC(=O)[C@H]1c1ccc(OC)cc1", "relative_enthalpy_kcal_per_mol": 35.5}
{"isomer": "COC(=O)[C@H]1C=C[C@H](Oc2ccccc2)C=C1", "relative_enthalpy_kcal_per_mol": 22.7}
{"isomer": "CC(=O)O[C@H]1C=C[C@@H](Oc2ccccc2)C=C1", "relative_enthalpy_kcal_per_mol": 18.4}
{"isomer": "COc1ccc([C@H]2C=C[C@@H](C(=O)O)C=C2)cc1", "relative_enthalpy_kcal_per_mol": 11.6}
{"isomer": "Cc1ccc([C@@H](O)C(=O)Cc2ccco2)cc1", "relative_enthalpy_kcal_per_mol": 9.8}
{"isomer": "CC(=O)O[C@@H](Cc1ccco1)c1ccccc1", "relative_enthalpy_kcal_per_mol": 0.0}

C8H13NO (±0.2 kcal/mol):

{"isomer": "C(=N/CC1CCC1)/[C@@H]1CO1", "relative_enthalpy_kcal_per_mol": 4.4}
{"isomer": "C(=N\\CC1CCC1)/[C@@H]1CO1", "relative_enthalpy_kcal_per_mol": 0.0}

C19H26F3NO (±0.3 kcal/mol):

{"isomer": "FC(F)(F)[C@@]12CCCC[C@@H]1C[C@H](O[C@H]1CCc3cc[nH]c3C1)CC2", "relative_enthalpy_kcal_per_mol": 2.4}
{"isomer": "FC(F)(F)[C@@]12CCCC[C@@H]1C[C@@H](O[C@@H]1CCc3cc[nH]c3C1)CC2", "relative_enthalpy_kcal_per_mol": 0.3}
{"isomer": "FC(F)(F)[C@@]12CCCC[C@@H]1C[C@@H](O[C@H]1CCc3cc[nH]c3C1)CC2", "relative_enthalpy_kcal_per_mol": 0.3}
{"isomer": "FC(F)(F)[C@@]12CCCC[C@@H]1C[C@H](O[C@@H]1CCc3cc[nH]c3C1)CC2", "relative_enthalpy_kcal_per_mol": 0.0}

C8H15NO2 (±0.2 kcal/mol):

{"isomer": "CN[C@@H]1CC[C@]1(CO)C(C)=O", "relative_enthalpy_kcal_per_mol": 1.1}
{"isomer": "CN[C@@H]1CC[C@@]1(CO)C(C)=O", "relative_enthalpy_kcal_per_mol": 0.0}

C14H20N2O3 (±0.3 kcal/mol):

{"isomer": "C#C[C@@]1(O)OC[C@@H](N)[C@@H]2CC[C@](C=C)(C(C)=O)N[C@@H]21", "relative_enthalpy_kcal_per_mol": 5.0}
{"isomer": "C#C[C@@]1(O)OC[C@@H](N)[C@H]2CC[C@@](C=C)(C(C)=O)N[C@H]21", "relative_enthalpy_kcal_per_mol": 2.7}
{"isomer": "C#C[C@@]1(O)OC[C@@H](N)[C@H]2CC[C@](C=C)(C(C)=O)N[C@@H]21", "relative_enthalpy_kcal_per_mol": 0.9}
{"isomer": "C#C[C@@]1(O)OC[C@@H](N)[C@H]2CC[C@@](C=C)(C(C)=O)N[C@@H]21", "relative_enthalpy_kcal_per_mol": 0.0}